Computed enthalpies of isomers (gas phase, 298.15 K):

C8H7F3OS (±0.2 kcal/mol):

isomer: enthalpy above the lowest of these (kcal/mol)
O/C(=C\C(F)(F)F)Cc1cccs1: 0.0
O/C(=C/C(F)(F)F)Cc1cccs1: 1.9

C19H28N4S (±0.3 kcal/mol):

c1cncc(SC[C@H]2C[C@@H]3CN[C@]4(CN5CCCC5)NCC[C@]324)c1: 0.0
c1cncc(SC[C@H]2C[C@H]3CN[C@@]4(CN5CCCC5)NCC[C@]234)c1: 2.5
c1cncc(SC[C@H]2C[C@@H]3CN[C@]4(CN5CCCC5)NCC[C@@]324)c1: 10.0

C14H21N3O2 (±0.8 kcal/mol):

CCOc1cccnc1NC(=O)NC1CCCCC1: 0.0
O=C(Nc1c[nH]cn1)[C@H]1CCO[C@@H]2CCCC[C@H]2C1: 10.9
CC(=O)[C@H]1CC[C@H](C(C)=O)[C@H](NCn2ccnc2)C1: 23.9
CC(=O)[C@]1([C@](O)(CN)Nc2ccccc2)CCNC1: 28.8
CCO[C@H](C)c1cnc(C(=O)N[C@@H]2CCN2)cc1C: 34.9
CCO[C@]1(/N=C(/OC)c2ccccc2)CCNCN1: 44.6
CN(CN(C)[C@H]1C[C@H]1COc1ccccc1)C(N)=O: 45.0
c1ccc(NNCN[C@]23CCCC[C@H]2OCO3)cc1: 52.2
NNc1ccc([C@H](O)[C@H]2C[C@@H]3COCC[C@@H]3N2)cc1: 53.9
O=C(CCCc1cnccn1)[C@@H]1CC[C@H](NO)CC1: 59.1
CCc1cnc2c(n1)[C@](C)([C@H](C)[N+](=O)[O-])CCCC2: 75.6
COc1ccc(CO[C@]23CCN[C@H]2CC3)cc1NN: 84.0

C11H17N5O2S2 (±0.3 kcal/mol):

O=S(=O)(C/N=N/[C@H]1C[C@@H]2CCC[C@H]2CS1)c1ncn[nH]1: 0.0
O=S(=O)(C/N=N/[C@H]1C[C@H]2CCC[C@@H]2CS1)c1ncn[nH]1: 2.3
O=S(=O)(C/N=N/[C@H]1C[C@H]2CCC[C@H]2CS1)c1ncn[nH]1: 3.8

C6H13NO2S (±0.5 kcal/mol):

CCCNC(=O)OCSC: 0.0
CSC[C@H](CN)CC(=O)O: 0.1
CS[C@H](CO)CNC(C)=O: 0.3
CC(C)COC(=O)[C@H](N)S: 3.5
CC(=O)NCCC[S@](C)=O: 12.7
CS(=O)(=O)[C@H]1CCC[C@@H]1N: 13.8
CC(C)C(=N)CS(C)(=O)=O: 19.6
C=CCS(=O)(=O)NCCC: 28.8
CC(C)[C@H]1C[N@]1S(C)(=O)=O: 34.5
CSN1CCO[C@H](CO)C1: 35.5
CN(C)CC(=O)C[S@](C)=O: 42.0
CON1CCO[C@H](SC)C1: 66.3

C7H10F2OS (±0.2 kcal/mol):

C=C[C@H](S)OC/C=C/C(F)F: 0.0
C=C[C@H](S)OC/C=C\C(F)F: 2.6